**Isomers of C9H14N2O4, computed (gas phase, 298.15 K, ±3 kJ/mol)**

isomer,enthalpy above the lowest of these (kJ/mol)
CC(=O)N[C@H](C)[C@H]1C[C@@H]1C(=O)NC(=O)O,0.0
COC(=O)N1CC[C@H](NC(C)=O)CC1=O,29.3
CC(=O)NN1CC[C@H](OC(C)=O)CC1=O,86.4
COC(=O)ON[C@H]1CC[C@H]2C[C@]21C(N)=O,249.2
COCC(=O)O[C@H](c1ncno1)C(C)C,277.2
CC(=O)[C@H]1[C@H](C(N)=O)CCC[C@@H]1[N+](=O)[O-],279.6
O=C(O)[C@H]1CCC[C@H]2CCN[C@]21[N+](=O)[O-],284.5